**Calculated conformers of Nc1ccc(/C=C/C=C/C2CCC2)cc1 (gas phase, atoms numbered as in the SMILES, hydrogens last, ±0.1 kcal/mol)**

conformer  shape                                                                        relative energy (kcal/mol)
1          H16-N1-C2-C3 -26°; C4-C5-C6-C7 -179°; C6-C7-C8-C9 180°; C8-C9-C10-C11 -128°  0.00
2          H16-N1-C2-C3 157°; C4-C5-C6-C7 4°; C6-C7-C8-C9 -180°; C8-C9-C10-C11 -10°     0.50
3          H16-N1-C2-C3 -27°; C4-C5-C6-C7 -4°; C6-C7-C8-C9 179°; C8-C9-C10-C11 130°     1.12